Heats of reaction, calculated (isolated molecules, 298.15 K, from a machine-learned potential, ±0.03 eV):

reaction	ΔH (eV)
C=CC(=O)OCB(O)O + hydrogen chloride, Cl → O=C(CCCl)OCB(O)O	-0.623
C=CC(=O)OCB(O)O + hydrogen chloride, Cl → CC(Cl)C(=O)OCB(O)O	-0.543
C=CC(=O)OCB(O)O + water, O → CC(O)C(=O)OCB(O)O	-0.491
C=CC(=O)OCB(O)O + water, O → acrylic acid, C=CC(=O)O + OCB(O)O	0.185
C=CC(=O)OCB(O)O + hydrogen, [H][H] → CCC(=O)OCB(O)O	-1.320
C=CC(=O)OCB(O)O + hydrogen bromide, Br → O=C(CCBr)OCB(O)O	-0.665
C=CC(=O)OCB(O)O + 1,3-butadiene, C=CC=C → O=C(OCB(O)O)C1CC=CCC1	-1.680
C=CC(=O)OCB(O)O + hydrogen bromide, Br → CC(Br)C(=O)OCB(O)O	-0.685
C=CC(=O)OCBr + water, O → O=C(CCO)OCBr	-0.470
C=CC(=O)OCBr + hydrogen chloride, Cl → C=CC(=O)OCCl + hydrogen bromide, Br	0.046
C=CC(=O)OCBr + hydrogen chloride, Cl → CC(Cl)C(=O)OCBr	-0.560
C=CC(=O)OCBr + hydrogen, [H][H] → CCC(=O)OCBr	-1.273
C=CC(=O)OCBr + water, O → CC(O)C(=O)OCBr	-0.518
C=CC(=O)OCBr + methane, C → ethylene, C=C + CC(=O)OCBr	0.258
C=CC(=O)OCBr + hydrogen bromide, Br → O=C(CCBr)OCBr	-0.710
C=CC(=O)OCBr + ammonia, N → C=CC(=O)OCN + hydrogen bromide, Br	-0.172
C=CC(=O)OCC + hydrogen bromide, Br → CCOC(=O)C(C)Br	-0.672
C=CC(=O)OCC + hydrogen, [H][H] → CCOC(=O)CC	-1.323
C=CC(=O)OCC + water, O → acrylic acid, C=CC(=O)O + ethanol, CCO	0.214
C=CC(=O)OCC + hydrogen chloride, Cl → CCOC(=O)CCCl	-0.610
C=CC(=O)OCC + hydrogen bromide, Br → CCOC(=O)CCBr	-0.702
C=CC(=O)OCC + 1,3-butadiene, C=CC=C → CCOC(=O)C1CC=CCC1	-1.693
C=CC(=O)OCC + water, O → CCOC(=O)C(C)O	-0.522
C=CC(=O)OCC + bromine, BrBr → CCOC(=O)C(Br)CBr	-1.091
C=CC(=O)OCC(=C)C + water, O → C=C(C)CO + acrylic acid, C=CC(=O)O	0.177
C=CC(=O)OCC(=C)C + water, O → C=CC(=O)OCC(C)(C)O	-0.633
C=CC(=O)OCC(=C)C + hydrogen chloride, Cl → C=C(C)COC(=O)C(C)Cl	-0.568
C=CC(=O)OCC(=C)C + hydrogen, [H][H] → C=CC(=O)OCC(C)C	-1.288
C=CC(=O)OCC(=C)C + chlorine, ClCl → C=CC(=O)OC(Cl)C(=C)C + hydrogen chloride, Cl	-1.302
C=CC(=O)OCC(=C)C + hydrogen, [H][H] → C=C(C)COC(=O)CC	-1.324
C=CC(=O)OCC(=C)C + methane, C → propene, C=CC + C=CC(=O)OCC	0.193
C=CC(=O)OCC(=C)C + hydrogen chloride, Cl → C=CC(=O)OCC(C)CCl	-0.625
C=CC(=O)OCC(=O)O + hydrogen, [H][H] → CCC(=O)OCC(=O)O	-1.345
C=CC(=O)OCC(=O)O + methanol, CO → C=CC(=O)OCC(=O)OC + water, O	-0.202
C=CC(=O)OCC(=O)O + water, O → CC(O)C(=O)OCC(=O)O	-0.522
C=CC(=O)OCC(=O)O + hydrogen bromide, Br → O=C(O)COC(=O)CCBr	-0.714
C=CC(=O)OCC(=O)O + chlorine, ClCl → C=CC(=O)OC(Cl)C(=O)O + hydrogen chloride, Cl	-1.054
C=CC(=O)OCC(=O)O + hydrogen chloride, Cl → CC(Cl)C(=O)OCC(=O)O	-0.564
C=CC(=O)OCC(=O)O + 1,3-butadiene, C=CC=C → O=C(O)COC(=O)C1CC=CCC1	-1.713
C=CC(=O)OCC(=O)O + methane, C → propene, C=CC + O=COCC(=O)O	0.414
C=CC(=O)OCC(=O)OC + water, O → COC(=O)COC(=O)C(C)O	-0.551
C=CC(=O)OCC(=O)OC + hydrogen bromide, Br → COC(=O)COC(=O)C(C)Br	-0.701
C=CC(=O)OCC(=O)OC + bromine, BrBr → COC(=O)COC(=O)C(Br)CBr	-1.086
C=CC(=O)OCC(=O)OC + hydrogen chloride, Cl → COC(=O)COC(=O)C(C)Cl	-0.592
C=CC(=O)OCC(=O)OC + hydrogen, [H][H] → CCC(=O)OCC(=O)OC	-1.368
C=CC(=O)OCC(=O)OC + water, O → acrylic acid, C=CC(=O)O + COC(=O)CO	0.032
C=CC(=O)OCC(=O)OC + water, O → C=CC(=O)OCC(=O)O + methanol, CO	0.202
C=CC(=O)OCC(=O)OC + water, O → COC(=O)COC(=O)CCO	-0.521
C=CC(=O)OCC(C)(C)C + water, O → CC(C)(C)COC(=O)CCO	-0.463
C=CC(=O)OCC(C)(C)C + hydrogen bromide, Br → CC(Br)C(=O)OCC(C)(C)C	-0.685
C=CC(=O)OCC(C)(C)C + 1,3-butadiene, C=CC=C → CC(C)(C)COC(=O)C1CC=CCC1	-1.701
C=CC(=O)OCC(C)(C)C + hydrogen, [H][H] → CCC(=O)OCC(C)(C)C	-1.324
C=CC(=O)OCC(C)(C)C + water, O → acrylic acid, C=CC(=O)O + CC(C)(C)CO	0.218
C=CC(=O)OCC(C)(C)C + hydrogen chloride, Cl → CC(Cl)C(=O)OCC(C)(C)C	-0.573
C=CC(=O)OCC(C)(C)C + chlorine, ClCl → C=CC(=O)OCC(C)(C)CCl + hydrogen chloride, Cl	-1.243
C=CC(=O)OCC(C)(C)C + hydrogen bromide, Br → CC(C)(C)COC(=O)CCBr	-0.706
C=CC(=O)OCC(C)=O + water, O → acrylic acid, C=CC(=O)O + CC(=O)CO	0.030
C=CC(=O)OCC(C)=O + chlorine, ClCl → C=CC(=O)OC(Cl)C(C)=O + hydrogen chloride, Cl	-1.174
C=CC(=O)OCC(C)=O + hydrogen chloride, Cl → CC(=O)COC(=O)CCCl	-0.629
C=CC(=O)OCC(C)=O + water, O → CC(=O)COC(=O)C(C)O	-0.530
C=CC(=O)OCC(C)=O + hydroxylamine, NO → C=CC(=O)OCC(C)=NO + water, O	-0.476
C=CC(=O)OCC(C)=O + water, O → C=CC(=O)OCC(C)(O)O	-0.340
C=CC(=O)OCC(C)=O + hydrogen, [H][H] → C=CC(=O)OCC(C)O	-0.721
C=CC(=O)OCC(C)=O + hydrogen chloride, Cl → CC(=O)COC(=O)C(C)Cl	-0.573
C=CC(=O)OCC(F)F + water, O → acrylic acid, C=CC(=O)O + OCC(F)F	0.098
C=CC(=O)OCC(F)F + bromine, BrBr → O=C(OCC(F)F)C(Br)CBr	-1.060
C=CC(=O)OCC(F)F + chlorine, ClCl → C=CC(=O)OCC(F)(F)Cl + hydrogen chloride, Cl	-1.244
C=CC(=O)OCC(F)F + hydrogen chloride, Cl → O=C(CCCl)OCC(F)F	-0.595
C=CC(=O)OCC(F)F + hydrogen chloride, Cl → CC(Cl)C(=O)OCC(F)F	-0.531
C=CC(=O)OCC(F)F + water, O → CC(O)C(=O)OCC(F)F	-0.493
C=CC(=O)OCC(F)F + methane, C → propene, C=CC + O=COCC(F)F	0.422
C=CC(=O)OCC(F)F + water, O → O=C(CCO)OCC(F)F	-0.433
C=CC(=O)OCC(N)=O + methane, C → C=CC(=O)OC + acetamide, CC(N)=O	0.142
C=CC(=O)OCC(N)=O + bromine, BrBr → NC(=O)COC(=O)C(Br)CBr	-1.090
C=CC(=O)OCC(N)=O + hydrogen, [H][H] → CCC(=O)OCC(N)=O	-1.333
C=CC(=O)OCC(N)=O + hydrogen chloride, Cl → NC(=O)COC(=O)CCCl	-0.631
C=CC(=O)OCC(N)=O + hydrogen bromide, Br → CC(Br)C(=O)OCC(N)=O	-0.706
C=CC(=O)OCC(N)=O + water, O → NC(=O)COC(=O)CCO	-0.468
C=CC(=O)OCC(N)=O + methane, C → C=CC(=O)OCC + formamide, NC=O	0.271
C=CC(=O)OCC(N)=O + 1,3-butadiene, C=CC=C → NC(=O)COC(=O)C1CC=CCC1	-1.705
C=CC(=O)OCCC(C)=O + 1,3-butadiene, C=CC=C → CC(=O)CCOC(=O)C1CC=CCC1	-1.698
C=CC(=O)OCCC(C)=O + hydrogen, [H][H] → C=CC(=O)OCCC(C)O	-0.622
C=CC(=O)OCCC(C)=O + hydrogen, [H][H] → CCC(=O)OCCC(C)=O	-1.323
C=CC(=O)OCCC(C)=O + hydrogen chloride, Cl → CC(=O)CCOC(=O)CCCl	-0.615
C=CC(=O)OCCC(C)=O + hydrogen cyanide, C#N → C=CC(=O)OCCC(C)(O)C#N	-0.569
C=CC(=O)OCCC(C)=O + methanol, CO → C=CC(=O)OCCC(C)(O)OC	-0.383
C=CC(=O)OCCC(C)=O + chlorine, ClCl → C=CC(=O)OC(Cl)CC(C)=O + hydrogen chloride, Cl	-1.268
C=CC(=O)OCCC(C)=O + hydrogen chloride, Cl → CC(=O)CCOC(=O)C(C)Cl	-0.545
C=CC(=O)OCCCl + water, O → O=C(CCO)OCCCl	-0.454
C=CC(=O)OCCCl + hydrogen, [H][H] → CCC(=O)OCCCl	-1.331
C=CC(=O)OCCCl + methane, C → ethylene, C=C + CC(=O)OCCCl	0.199
C=CC(=O)OCCCl + hydrogen chloride, Cl → CC(Cl)C(=O)OCCCl	-0.556
C=CC(=O)OCCCl + methane, C → propene, C=CC + O=COCCCl	0.413
C=CC(=O)OCCCl + water, O → CC(O)C(=O)OCCCl	-0.516
C=CC(=O)OCCCl + hydrogen chloride, Cl → O=C(CCCl)OCCCl	-0.606
C=CC(=O)OCCCl + chlorine, ClCl → C=CC(=O)OC(Cl)CCl + hydrogen chloride, Cl	-1.283